Bond lengths and angles (computed, gas phase, atoms numbered as in the SMILES, hydrogens last):

**C=CC[C@H]1C=CCC[C@@H]1OC(F)(F)F**

bond: length (Å)
- C1=C2: 1.333
- C2-C3: 1.498
- C3-C4: 1.538
- C4-C5: 1.506
- C5=C6: 1.334
- C6-C7: 1.500
- C7-C8: 1.524
- C8-C9: 1.515
- C9-O10: 1.454
- O10-C11: 1.331
- C11-F12: 1.323
- C11-F13: 1.341
- C11-F14: 1.341
- C9-C4: 1.519
- C1-H15: 1.081
- C1-H16: 1.082
- C2-H17: 1.085
- C3-H18: 1.093
- C3-H19: 1.091
- C4-H20: 1.095
- C5-H21: 1.084
- C6-H22: 1.083
- C7-H23: 1.094
- C7-H24: 1.091
- C8-H25: 1.088
- C8-H26: 1.092
- C9-H27: 1.093

angle: value (degrees)
- C1-C2-C3: 124.4
- C2-C3-C4: 113.4
- C3-C4-C5: 111.3
- C3-C4-C9: 111.9
- C5-C4-C9: 110.7
- C4-C5-C6: 124.4
- C5-C6-C7: 122.8
- C6-C7-C8: 111.1
- C7-C8-C9: 109.8
- C8-C9-O10: 109.6
- C8-C9-C4: 112.0
- O10-C9-C4: 106.2
- C9-O10-C11: 116.3
- O10-C11-F12: 108.6

**N#CCNS(=O)(=O)c1cccc(C(F)(F)F)c1**

bond: length (Å)
- N1#C2: 1.156
- C2-C3: 1.475
- C3-N4: 1.452
- N4-S5: 1.645
- S5=O6: 1.424
- S5=O7: 1.423
- S5-C8: 1.762
- C8:C9: 1.393
- C9:C10: 1.386
- C10:C11: 1.392
- C11:C12: 1.388
- C12-C13: 1.502
- C13-F14: 1.340
- C13-F15: 1.337
- C13-F16: 1.334
- C12:C17: 1.391
- C17:C8: 1.387
- C3-H18: 1.088
- C3-H19: 1.088
- N4-H20: 1.010
- C9-H21: 1.081
- C10-H22: 1.080
- C11-H23: 1.080
- C17-H24: 1.080

angle: value (degrees)
- N1-C2-C3: 177.7
- C2-C3-N4: 113.5
- C3-N4-S5: 119.3
- N4-S5-O6: 106.1
- N4-S5-O7: 104.8
- N4-S5-C8: 105.7
- O6-S5-O7: 123.1
- O6-S5-C8: 107.3
- O7-S5-C8: 108.6
- S5-C8-C9: 119.3
- S5-C8-C17: 119.1
- C9-C8-C17: 121.4
- C8-C9-C10: 119.1
- C9-C10-C11: 120.2

**C=CC/C=C(\C1CC1)[Si](C)(C)C**

bond: length (Å)
- C1=C2: 1.332
- C2-C3: 1.504
- C3-C4: 1.500
- C4=C5: 1.344
- C5-C6: 1.497
- C6-C7: 1.510
- C7-C8: 1.502
- C5-Si9: 1.875
- Si9-C10: 1.872
- Si9-C11: 1.869
- Si9-C12: 1.870
- C8-C6: 1.505
- C1-H13: 1.080
- C1-H14: 1.082
- C2-H15: 1.084
- C3-H16: 1.091
- C3-H17: 1.094
- C4-H18: 1.087
- C6-H19: 1.084
- C7-H20: 1.080
- C7-H21: 1.080
- C8-H22: 1.080
- C8-H23: 1.080
- C10-H24: 1.092
- C10-H25: 1.090
- C10-H26: 1.091
- C11-H27: 1.091
- C11-H28: 1.091
- C11-H29: 1.092
- C12-H30: 1.091
- C12-H31: 1.091
- C12-H32: 1.091

angle: value (degrees)
- C1-C2-C3: 125.4
- C2-C3-C4: 114.3
- C3-C4-C5: 127.5
- C4-C5-C6: 123.0
- C4-C5-Si9: 120.1
- C6-C5-Si9: 116.9
- C5-C6-C7: 119.9
- C5-C6-C8: 122.9
- C7-C6-C8: 59.8
- C6-C7-C8: 59.9
- C7-C8-C6: 60.3
- C5-Si9-C10: 111.4
- C5-Si9-C11: 110.2
- C5-Si9-C12: 108.1

**O=CC[C@H](F)c1ccco1**

bond: length (Å)
- O1=C2: 1.207
- C2-C3: 1.502
- C3-C4: 1.514
- C4-F5: 1.399
- C4-C6: 1.479
- C6:C7: 1.356
- C7:C8: 1.430
- C8:C9: 1.355
- C9:O10: 1.358
- O10:C6: 1.364
- C2-H11: 1.103
- C3-H12: 1.093
- C3-H13: 1.091
- C4-H14: 1.088
- C7-H15: 1.075
- C8-H16: 1.075
- C9-H17: 1.074

angle: value (degrees)
- O1-C2-C3: 124.1
- C2-C3-C4: 113.2
- C3-C4-F5: 107.1
- C3-C4-C6: 113.8
- F5-C4-C6: 109.4
- C4-C6-C7: 132.6
- C4-C6-O10: 117.1
- C7-C6-O10: 110.3
- C6-C7-C8: 106.3
- C7-C8-C9: 105.9
- C8-C9-O10: 110.8
- C9-O10-C6: 106.6

**CCO[C@H]1c2ncc(O)cc2[C@H](Cl)CC[C@@]1(F)C#N**

bond: length (Å)
- C1-C2: 1.507
- C2-O3: 1.426
- O3-C4: 1.410
- C4-C5: 1.512
- C5:N6: 1.333
- N6:C7: 1.331
- C7:C8: 1.387
- C8-O9: 1.358
- C8:C10: 1.389
- C10:C11: 1.385
- C11-C12: 1.513
- C12-Cl13: 1.793
- C12-C14: 1.530
- C14-C15: 1.525
- C15-C16: 1.520
- C16-F17: 1.385
- C16-C18: 1.477
- C18#N19: 1.156
- C16-C4: 1.538
- C11:C5: 1.406
- C1-H20: 1.088
- C1-H21: 1.089
- C1-H22: 1.088
- C2-H23: 1.094
- C2-H24: 1.094
- C4-H25: 1.094
- C7-H26: 1.085
- O9-H27: 0.960
- C10-H28: 1.079
- C12-H29: 1.087
- C14-H30: 1.090
- C14-H31: 1.089
- C15-H32: 1.090
- C15-H33: 1.090

angle: value (degrees)
- C1-C2-O3: 107.8
- C2-O3-C4: 112.6
- O3-C4-C5: 113.7
- O3-C4-C16: 105.8
- C5-C4-C16: 113.3
- C4-C5-N6: 113.8
- C4-C5-C11: 123.5
- N6-C5-C11: 122.6
- C5-N6-C7: 119.0
- N6-C7-C8: 122.4
- C7-C8-O9: 123.2
- C7-C8-C10: 118.9
- O9-C8-C10: 117.9
- C8-C10-C11: 119.3

**CCO[C@H]1c2ncc(O)cc2[C@@H](Cl)CC[C@]1(F)C#N**

bond: length (Å)
- C1-C2: 1.508
- C2-O3: 1.421
- O3-C4: 1.402
- C4-C5: 1.516
- C5:N6: 1.336
- N6:C7: 1.330
- C7:C8: 1.388
- C8-O9: 1.356
- C8:C10: 1.386
- C10:C11: 1.390
- C11-C12: 1.507
- C12-Cl13: 1.804
- C12-C14: 1.522
- C14-C15: 1.521
- C15-C16: 1.520
- C16-F17: 1.385
- C16-C18: 1.478
- C18#N19: 1.156
- C16-C4: 1.530
- C11:C5: 1.405
- C1-H20: 1.088
- C1-H21: 1.088
- C1-H22: 1.089
- C2-H23: 1.094
- C2-H24: 1.095
- C4-H25: 1.095
- C7-H26: 1.085
- O9-H27: 0.960
- C10-H28: 1.082
- C12-H29: 1.087
- C14-H30: 1.094
- C14-H31: 1.090
- C15-H32: 1.088
- C15-H33: 1.090

angle: value (degrees)
- C1-C2-O3: 107.5
- C2-O3-C4: 113.3
- O3-C4-C5: 113.8
- O3-C4-C16: 105.7
- C5-C4-C16: 114.0
- C4-C5-N6: 113.1
- C4-C5-C11: 125.0
- N6-C5-C11: 121.9
- C5-N6-C7: 119.6
- N6-C7-C8: 122.6
- C7-C8-O9: 123.5
- C7-C8-C10: 118.2
- O9-C8-C10: 118.4
- C8-C10-C11: 120.0